Conformers, calculated (isolated molecules, atoms numbered as in the SMILES, hydrogens last, ±0.4 kJ/mol)

**NC(=O)C[SiH2]c1ccc(C(F)(F)F)cc1**

conformer,shape,relative energy (kJ/mol)
1,H16-N1-C2-O3 2°; N1-C2-C4-Si5 124°; C2-C4-Si5-C6 -49°; C4-Si5-C6-C7 73°; C8-C9-C10-F11 154°,0.0
2,H16-N1-C2-O3 6°; N1-C2-C4-Si5 118°; C2-C4-Si5-C6 -47°; C4-Si5-C6-C7 77°; C8-C9-C10-F11 163°,0.0
3,H16-N1-C2-O3 1°; N1-C2-C4-Si5 122°; C2-C4-Si5-C6 -50°; C4-Si5-C6-C7 74°; C8-C9-C10-F11 75°,0.0
4,H16-N1-C2-O3 0°; N1-C2-C4-Si5 123°; C2-C4-Si5-C6 -49°; C4-Si5-C6-C7 -103°; C8-C9-C10-F11 154°,0.1
5,H16-N1-C2-O3 -173°; N1-C2-C4-Si5 150°; C2-C4-Si5-C6 81°; C4-Si5-C6-C7 113°; C8-C9-C10-F11 115°,1.4

**CS[C@@H]1C[C@@H]2CCCCC[C@@H]2C[C@]1(F)[Si](C)(C)CS(N)(=O)=O**

conformer,shape,relative energy (kJ/mol)
1,C1-S2-C3-C4 -81°; C12-C13-Si15-C16 -44°; C13-Si15-C18-S19 -42°; Si15-C18-S19-N20 -38°; C18-S19-N20-H51 88°; S2 on C3 axial; C6 on C5 axial; C10 on C11 equatorial; F14 on C13 axial; Si15 on C13 equatorial,0.0
2,C1-S2-C3-C4 -75°; C12-C13-Si15-C16 -168°; C13-Si15-C18-S19 158°; Si15-C18-S19-N20 170°; C18-S19-N20-H51 -118°; S2 on C3 axial; C6 on C5 axial; C10 on C11 equatorial; F14 on C13 axial; Si15 on C13 equatorial,1.2
3,C1-S2-C3-C4 -71°; C12-C13-Si15-C16 75°; C13-Si15-C18-S19 104°; Si15-C18-S19-N20 -176°; C18-S19-N20-H51 115°; S2 on C3 axial; C6 on C5 axial; C10 on C11 equatorial; F14 on C13 axial; Si15 on C13 equatorial,3.5
4,C1-S2-C3-C4 49°; C12-C13-Si15-C16 -54°; C13-Si15-C18-S19 -37°; Si15-C18-S19-N20 -49°; C18-S19-N20-H51 -141°,11.1
5,C1-S2-C3-C4 -59°; C12-C13-Si15-C16 -56°; C13-Si15-C18-S19 177°; Si15-C18-S19-N20 178°; C18-S19-N20-H51 -117°,13.7

**CS[C@@H]1C[C@@H]2CCCCC[C@H]2C[C@@]1(F)[Si](C)(C)CS(N)(=O)=O**

conformer,shape,relative energy (kJ/mol)
1,C1-S2-C3-C4 61°; C12-C13-Si15-C16 -26°; C13-Si15-C18-S19 -67°; Si15-C18-S19-N20 179°; C18-S19-N20-H51 121°; S2 on C3 equatorial; C6 on C5 equatorial; C10 on C11 equatorial; F14 on C13 axial; Si15 on C13 equatorial,0.0
2,C1-S2-C3-C4 55°; C12-C13-Si15-C16 89°; C13-Si15-C18-S19 157°; Si15-C18-S19-N20 170°; C18-S19-N20-H51 121°; S2 on C3 equatorial; C6 on C5 equatorial; C10 on C11 equatorial; F14 on C13 axial; Si15 on C13 equatorial,5.0
3,C1-S2-C3-C4 59°; C12-C13-Si15-C16 -22°; C13-Si15-C18-S19 -72°; Si15-C18-S19-N20 -73°; C18-S19-N20-H51 111°; S2 on C3 equatorial; C6 on C5 equatorial; C10 on C11 equatorial; F14 on C13 axial; Si15 on C13 equatorial,5.5
4,C1-S2-C3-C4 62°; C12-C13-Si15-C16 -29°; C13-Si15-C18-S19 -158°; Si15-C18-S19-N20 -168°; C18-S19-N20-H51 112°; S2 on C3 equatorial; C6 on C5 equatorial; C10 on C11 equatorial; F14 on C13 axial; Si15 on C13 equatorial,8.2
5,C1-S2-C3-C4 60°; C12-C13-Si15-C16 -147°; C13-Si15-C18-S19 -65°; Si15-C18-S19-N20 -180°; C18-S19-N20-H51 120°; S2 on C3 equatorial; C6 on C5 equatorial; C10 on C11 equatorial; F14 on C13 axial; Si15 on C13 equatorial,10.2

**CS[C@@H]1C[C@@H]2CCCCC[C@H]2C[C@]1(F)[Si](C)(C)CS(N)(=O)=O**

conformer,shape,relative energy (kJ/mol)
1,C1-S2-C3-C4 -160°; C12-C13-Si15-C16 18°; C13-Si15-C18-S19 102°; Si15-C18-S19-N20 -180°; C18-S19-N20-H51 -119°; S2 on C3 equatorial; C6 on C5 equatorial; C10 on C11 equatorial; F14 on C13 equatorial; Si15 on C13 axial,0.0
2,C1-S2-C3-C4 -159°; C12-C13-Si15-C16 -92°; C13-Si15-C18-S19 170°; Si15-C18-S19-N20 172°; C18-S19-N20-H51 120°; S2 on C3 equatorial; C6 on C5 equatorial; C10 on C11 equatorial; F14 on C13 equatorial; Si15 on C13 axial,2.9
3,C1-S2-C3-C4 54°; C12-C13-Si15-C16 -178°; C13-Si15-C18-S19 -155°; Si15-C18-S19-N20 -169°; C18-S19-N20-H51 115°,16.8
4,C1-S2-C3-C4 38°; C12-C13-Si15-C16 -82°; C13-Si15-C18-S19 167°; Si15-C18-S19-N20 -75°; C18-S19-N20-H51 120°; S2 on C3 equatorial; C6 on C5 equatorial; C10 on C11 equatorial; F14 on C13 equatorial; Si15 on C13 axial,17.3
5,C1-S2-C3-C4 -60°; C12-C13-Si15-C16 62°; C13-Si15-C18-S19 149°; Si15-C18-S19-N20 169°; C18-S19-N20-H51 121°,17.8

**CN(C)COC(=S)CS**

conformer,shape,relative energy (kJ/mol)
1,C1-N2-C4-O5 -66°; N2-C4-O5-C6 -175°; C4-O5-C6-S7 -4°; O5-C6-C8-S9 -86°; C6-C8-S9-H20 -64°,0.0
2,C1-N2-C4-O5 66°; N2-C4-O5-C6 178°; C4-O5-C6-S7 3°; O5-C6-C8-S9 69°; C6-C8-S9-H20 -66°,1.9
3,C1-N2-C4-O5 -70°; N2-C4-O5-C6 109°; C4-O5-C6-S7 0°; O5-C6-C8-S9 -69°; C6-C8-S9-H20 66°,5.9
4,C1-N2-C4-O5 -65°; N2-C4-O5-C6 176°; C4-O5-C6-S7 3°; O5-C6-C8-S9 51°; C6-C8-S9-H20 153°,8.4

**Fc1ccc(C=C=CCCl)cc1**

conformer,shape,relative energy (kJ/mol)
1,C4-C5-C6-C7 2°; C7-C8-C9-Cl10 113°,0.0
2,C4-C5-C6-C7 -179°; C7-C8-C9-Cl10 120°,1.4